# Bond strengths, calculated (gas phase, 298.15 K, machine-learned potential, ±0.02 eV)

## [SiH3]CCC1CCC1

bond	radicals formed	bond dissociation enthalpy (eV)
C-H	[SiH3]CCC1[CH]CC1 + [H] (hydrogen atom)	4.350
C-H	[SiH3]CCC1C[CH]C1 + [H] (hydrogen atom)	4.335
C-H	[SiH3]CC[C]1CCC1 + [H] (hydrogen atom)	4.264
C-H	[SiH3][CH]CC1CCC1 + [H] (hydrogen atom)	4.234
C-H	[SiH3]C[CH]C1CCC1 + [H] (hydrogen atom)	4.201
Si-H	[SiH2]CCC1CCC1 + [H] (hydrogen atom)	4.009
C-C	[CH2]C[SiH3] + [CH]1CCC1	3.817
C-Si	[SiH3] + [CH2]CC1CCC1	3.720
C-C	[CH2][SiH3] + [CH2]C1CCC1	3.715

## O=S(=O)(O)OCCBr

bond	radicals formed	bond dissociation enthalpy (eV)
O-H	[O]S(=O)(=O)OCCBr + [H] (hydrogen atom)	4.751
C-H	O=S(=O)(O)OC[CH]Br + [H] (hydrogen atom)	4.290
C-H	O=S(=O)(O)O[CH]CBr + [H] (hydrogen atom)	4.179
O-S	O=[S](=O)OCCBr + [OH] (hydroxyl radical)	4.041
C-C	[CH2]OS(=O)(=O)O + [CH2]Br	3.935
C-O	[O]S(=O)(=O)O + [CH2]CBr	3.770
O-S	O=[S](=O)O + [O]CCBr	3.634
C-Br	[CH2]COS(=O)(=O)O + [Br] (bromine atom)	3.054